## Isomers (computed, gas phase, 298.15 K, ±3 kJ/mol)

### C13H20N4O

{"isomer": "NCc1cccc(NC(=O)N[C@H]2CCCCN2)c1", "delta_h_relative_to_the_lowest_isomer_listed_kj_per_mol": 0.0}
{"isomer": "c1nnc2c(n1)OCC[C@H]2NCC1CCCCC1", "delta_h_relative_to_the_lowest_isomer_listed_kj_per_mol": 173.2}
{"isomer": "CC(=O)N/C=C\\n1nnc2c1[C@H](C(C)C)CCC2", "delta_h_relative_to_the_lowest_isomer_listed_kj_per_mol": 110.9}

### C8H10N2O

{"isomer": "CC/C(=N\\O)c1ccncc1", "delta_h_relative_to_the_lowest_isomer_listed_kj_per_mol": 105.1}
{"isomer": "c1cc2c(cn1)CCNCO2", "delta_h_relative_to_the_lowest_isomer_listed_kj_per_mol": 0.0}